**Conformers (computed, isolated molecules, atoms numbered as in the SMILES, hydrogens last, machine-learned potential, ±0.1 kcal/mol)**

Cc1cc(CO)n[nH]1

conformer	shape	ΔE (kcal/mol)
1	C3-C4-C5-O6 179°; C4-C5-O6-H15 2°; hydrogen bond O6-H···N7 2.06 Å	0.00
2	C3-C4-C5-O6 -1°; C4-C5-O6-H15 179°	2.06
3	C3-C4-C5-O6 -2°; C4-C5-O6-H15 -179°	2.30

CC(=O)OCC#Cc1ccccc1

conformer	shape	ΔE (kcal/mol)
1	C1-C2-O4-C5 176°; C2-O4-C5-C6 -79°	0.00
2	C1-C2-O4-C5 180°; C2-O4-C5-C6 -180°	0.22
3	C1-C2-O4-C5 177°; C2-O4-C5-C6 -80°	0.30
4	C1-C2-O4-C5 180°; C2-O4-C5-C6 -179°	0.48
5	C1-C2-O4-C5 -6°; C2-O4-C5-C6 -75°	6.65

CCCC#CCS

conformer	shape	ΔE (kcal/mol)
1	C1-C2-C3-C4 -62°; C5-C6-S7-H17 59°	0.00
2	C1-C2-C3-C4 -63°; C5-C6-S7-H17 56°	0.11
3	C1-C2-C3-C4 -179°; C5-C6-S7-H17 -57°	0.23
4	C1-C2-C3-C4 180°; C5-C6-S7-H17 -58°	0.29
5	C1-C2-C3-C4 -179°; C5-C6-S7-H17 -57°	0.30

C1C[C@H]2COCC[C@]23CCN[C@H]3C1

conformer	shape	ΔE (kcal/mol)
1	C4 on C3 equatorial; C7 on C8 axial; C9 on C8 equatorial; N11 on C12 equatorial; C2 on C3 axial; C9 on C8 axial; C12 on C8 equatorial	0.00
2	differs in other angles	6.38